Tautomers (calculated, isolated molecules, 298.15 K, from a machine-learned potential, ±1.8 kJ/mol):

tautomer A	tautomer B	ΔH (A to B) (kJ/mol)	ΔG (A to B) (kJ/mol)
O=CCCCc1cccs1	OC=CCCc1cccs1	34	36
O=[N+]([O-])CCCC1CC1	[O-][N+](O)=CCCC1CC1	49	48
O=[N+]([O-])CCCCF	[O-][N+](O)=CCCCF	48	47
O=[N+]([O-])CCCCO	[O-][N+](O)=CCCCO	50	46
O=[N+]([O-])CCCCc1ccccc1	[O-][N+](O)=CCCCc1ccccc1	49	47
O=[N+]([O-])CCCN[N+](=O)[O-]	O=[N+]([O-])NCCC=[N+]([O-])O	47	47